A distorted molecule: calculated positions (Å), displacements from the relaxed shape (Å), forces (eV/Å, ±0.009) and work on the way back, half of force times distance (eV); atoms in the order of the SMILES, hydrogens last

CC#CC[C@@H](C#N)Oc1ccccc1

atom x y z dx dy dz Fx Fy Fz work
C1 4.018 3.059 1.752 0.000 0.000 0.000 -0.017 -0.015 -0.003 0.000
C2 2.864 2.679 0.943 0.000 0.000 0.000 0.020 0.017 0.005 0.000
C3 1.903 2.383 0.279 0.000 0.000 0.000 -0.040 -0.003 -0.067 0.000
C4 0.725 1.982 -0.483 0.000 0.000 0.000 0.741 0.775 -0.808 0.000
C5 0.175 0.644 0.007 0.000 0.000 0.000 7.221 -1.722 -23.147 0.000
C6 -0.144 0.713 1.090 0.101 -0.023 -0.331 -11.203 2.466 38.329 6.938
N7 -0.579 0.811 2.525 0.000 0.000 0.000 3.665 -0.822 -12.047 0.000
O8 -0.912 0.330 -0.830 0.000 0.000 0.000 -0.935 -0.294 -1.643 0.000
C9 -1.408 -0.951 -0.797 0.000 0.000 0.000 0.022 -0.046 0.057 0.000
C10 -2.411 -1.217 -1.726 0.000 0.000 0.000 -0.022 0.058 -0.024 0.000
C11 -2.975 -2.480 -1.786 0.000 0.000 0.000 0.000 -0.023 0.015 0.000
C12 -2.546 -3.486 -0.920 0.000 0.000 0.000 0.022 0.037 0.004 0.000
C13 -1.550 -3.208 0.003 0.000 0.000 0.000 0.015 -0.020 -0.012 0.000
C14 -0.973 -1.940 0.077 0.000 0.000 0.000 0.011 -0.029 -0.047 0.000
H15 4.181 4.134 1.701 0.000 0.000 0.000 0.000 0.006 0.002 0.000
H16 3.858 2.787 2.793 0.000 0.000 0.000 -0.009 0.003 -0.002 0.000
H17 4.919 2.560 1.403 0.000 0.000 0.000 0.005 -0.005 -0.011 0.000
H18 -0.062 2.732 -0.402 0.000 0.000 0.000 -0.056 -0.117 0.066 0.000
H19 0.965 1.864 -1.539 0.000 0.000 0.000 0.011 0.005 -0.030 0.000
H20 0.954 -0.119 -0.066 0.000 0.000 0.000 0.575 -0.256 -0.670 0.000
H21 -2.729 -0.424 -2.389 0.000 0.000 0.000 -0.001 -0.013 0.009 0.000
H22 -3.752 -2.681 -2.509 0.000 0.000 0.000 0.004 0.001 0.000 0.000
H23 -2.987 -4.470 -0.967 0.000 0.000 0.000 -0.015 -0.022 0.001 0.000
H24 -1.213 -3.976 0.685 0.000 0.000 0.000 -0.007 0.019 -0.010 0.000
H25 -0.217 -1.748 0.823 0.000 0.000 0.000 -0.008 -0.001 0.034 0.000

Sum of the work: 6.938 eV. Energy above the relaxed shape: 6.791 eV